# Proton affinities (calculated, gas phase, 298.15 K, from a machine-learned potential, ±2 kJ/mol)

## CSc1cccc(CC[N+](=O)[O-])c1

ion formed: atom; proton affinity (kJ/mol)
- C[SH+]c1cccc(CC[N+](=O)[O-])c1: S; 851.1

## CCC(N)CC

- CCC([NH3+])CC: N; 934.9

## CC(=O)NC(O)C(=O)OCC(F)(F)F

- CC(=[OH+])NC(O)C(=O)OCC(F)(F)F: O; 873.8

## CC(=O)NCCBr

- CC(=[OH+])NCCBr: O; 886.7

## C=CC1CC1c1ccc(C#N)cc1

- C=CC1CC1c1ccc(C#[NH+])cc1: N; 833.7

## N#Cc1ccc(N2CC2c2ccco2)cc1

- N#Cc1ccc([NH+]2CC2c2ccco2)cc1: N; 903.4
- [NH+]#Cc1ccc(N2CC2c2ccco2)cc1: N; 854.0

## CS(=O)(=O)N1CCCO1

- CS(=O)(=[OH+])N1CCCO1: O; 803.1
- CS(=O)(=O)N1CCC[OH+]1: O; 793.5